Bonds broken and formed (computed, gas phase, 298.15 K, bond dissociation enthalpies in kJ/mol, ±2 kJ/mol)

COC1(C)CC1 + O → CO + COC1CC1: ΔH 78 kJ/mol
  broken: C-C in COC1(C)CC1 397, O-H in O 496
  formed: C-O in CO 384, C-H in COC1CC1 431

Oc1cccc(C=CCF)c1 + S → FCS + C=Cc1cccc(O)c1: ΔH 26 kJ/mol
  broken: C-C in Oc1cccc(C=CCF)c1 427, S-H in S 380
  formed: C-S in FCS 317, C-H in C=Cc1cccc(O)c1 464